Heats of reaction, calculated (gas phase, 298.15 K, machine-learned potential, ±0.03 eV)

reaction: type | reaction enthalpy (eV)
N#CCC(=C=O)C=O + hydrogen, [H][H] ⇌ N#CCC(=C=O)CO: hydrogenation of the C=O bond | -0.524
N#CCC(=C=O)C=O + methane, C ⇌ formaldehyde, C=O + CC(=C=O)CC#N: exchange of groups with methane | 0.676
N#CCC(=C=O)C=O + hydrogen cyanide, C#N ⇌ N#CCC(=C=O)C(O)C#N: addition of hydrogen cyanide to the carbonyl group | -0.184
N#CCC(=C=O)C=O + chlorine, ClCl ⇌ N#CC(Cl)C(=C=O)C=O + hydrogen chloride, Cl: chlorination of a saturated carbon | -0.997